Computed effects of one substituent (gas phase, 298.15 K, from a machine-learned potential, ±0.5 kcal/mol)

Bond dissociation enthalpy

substituent,molecule,product,bond dissociation enthalpy (kcal/mol)
H,N#CCC(=O)CCO,[CH2]C(=O)CC#N + [CH2]O,82.2
carbamoyl,N#CCC(=O)CC(O)C(N)=O,[CH2]C(=O)CC#N + NC(=O)[CH]O,73.0
chloro,N#CCC(=O)CC(O)Cl,[CH2]C(=O)CC#N + O[CH]Cl,82.2
2-furyl,N#CCC(=O)CC(O)c1ccco1,[CH2]C(=O)CC#N + O[CH]c1ccco1,67.3
ethynyl,C#CC(O)CC(=O)CC#N,C#C[CH]O + [CH2]C(=O)CC#N,69.1

Deprotonation enthalpy

substituent,molecule,product,deprotonation enthalpy (kcal/mol)
dimethylphosphino,CP(C)CC(=O)NCCCO,CP(C)[CH-]C(=O)NCCCO,360.3
benzyl,O=C(CCc1ccccc1)NCCCO,O=C([CH-]Cc1ccccc1)NCCCO,362.7
4-fluorophenyl,O=C(Cc1ccc(F)cc1)NCCCO,O=C([CH-]c1ccc(F)cc1)NCCCO,352.0
acetyl,CC(=O)CC(=O)NCCCO,CC(=O)[CH-]C(=O)NCCCO,333.7
mercapto,O=C(CS)NCCCO,O=C([CH-]S)NCCCO,354.4

Hydrolysis of the C(=O)-N bond with O

substituent,molecule,product,reaction enthalpy (kcal/mol)
methoxy,COCNC(=O)c1cccc(C(C)=O)c1,CC(=O)c1cccc(C(=O)O)c1 + COCN,3.6
carboxy,CC(=O)c1cccc(C(=O)NCC(=O)O)c1,CC(=O)c1cccc(C(=O)O)c1 + NCC(=O)O,5.1
isopropyl,CC(=O)c1cccc(C(=O)NCC(C)C)c1,CC(=O)c1cccc(C(=O)O)c1 + CC(C)CN,6.8
trifluoromethyl,CC(=O)c1cccc(C(=O)NCC(F)(F)F)c1,CC(=O)c1cccc(C(=O)O)c1 + NCC(F)(F)F,2.8
hydroxy,CC(=O)c1cccc(C(=O)NCO)c1,CC(=O)c1cccc(C(=O)O)c1 + NCO,5.5